Enthalpies of isomers of C15H18FNO2S (calculated, gas phase, 298.15 K, ±1.3 kJ/mol):

isomer	ΔH relative to the lowest isomer listed (kJ/mol)
CSc1c(CN)cc(F)cc1C(=O)[C@H]1CC[C@@H](C=O)C1	0.0
CSc1c(CN)cc(F)cc1C(=O)[C@H]1CC[C@H](C=O)C1	1.8